Proton affinities of NCC(=O)CCO, computed (isolated molecules, 298.15 K, machine-learned potential, ±1.8 kJ/mol)

ion formed: atom, proton affinity (kJ/mol)
[NH3+]CC(=O)CCO: N, 922